# Tautomers, computed (isolated molecules, 298.15 K, ±2 kJ/mol)

tautomer A: tautomer B; ΔH (A to B) (kJ/mol); ΔG (A to B) (kJ/mol)
C=C(O)NCC(=NC)B(O)O: CN=C(CNC(C)=O)B(O)O; -116; -118
CN=C(CN=C(C)O)B(O)O: CN=C(CNC(C)=O)B(O)O; -60; -61